# Effects of one substituent (calculated, isolated molecules, 298.15 K, from a machine-learned potential, ±2 kJ/mol)

## Bond dissociation enthalpy

substituent,molecule,product,bond dissociation enthalpy (kJ/mol)
dihydroxyboryl,CSC(=O)CCC(=O)B(O)O,CSC(=O)C[CH]C(=O)B(O)O + [H],379
H,CSC(=O)CCC=O,CSC(=O)C[CH]C=O + [H],385
methylsulfonyl,CSC(=O)CCC(=O)S(C)(=O)=O,CSC(=O)C[CH]C(=O)S(C)(=O)=O + [H],390
nitro,CSC(=O)CCC(=O)[N+](=O)[O-],CSC(=O)C[CH]C(=O)[N+](=O)[O-] + [H],390
4-methoxyphenyl,COc1ccc(C(=O)CCC(=O)SC)cc1,COc1ccc(C(=O)[CH]CC(=O)SC)cc1 + [H],391
hydroxy,CSC(=O)CCC(=O)O,CSC(=O)C[CH]C(=O)O + [H],400

substituent,molecule,product,bond dissociation enthalpy (kJ/mol)
methylsulfonyl,CS(=O)(=O)CC(N)CBr,CS(=O)(=O)C[CH]N + [CH2]Br,334
nitro,NC(CBr)C[N+](=O)[O-],N[CH]C[N+](=O)[O-] + [CH2]Br,335
tert-butyl,CC(C)(C)CC(N)CBr,CC(C)(C)C[CH]N + [CH2]Br,342
trifluoromethyl,NC(CBr)CC(F)(F)F,N[CH]CC(F)(F)F + [CH2]Br,344
dimethylamino,CN(C)CC(N)CBr,CN(C)C[CH]N + [CH2]Br,345
methoxycarbonyl,COC(=O)CC(N)CBr,COC(=O)C[CH]N + [CH2]Br,350
carbamoyl,NC(=O)CC(N)CBr,N[CH]CC(N)=O + [CH2]Br,351
H,CC(N)CBr,C[CH]N + [CH2]Br,352

## Proton affinity

substituent,molecule,product,proton affinity (kJ/mol)
hydroxy,OCO[SiH2]Oc1ccccc1,OC[OH+][SiH2]Oc1ccccc1,792
H,CO[SiH2]Oc1ccccc1,C[OH+][SiH2]Oc1ccccc1,796
silyl,[SiH3]CO[SiH2]Oc1ccccc1,[SiH3]C[OH+][SiH2]Oc1ccccc1,805
formyl,O=CCO[SiH2]Oc1ccccc1,O=CC[OH+][SiH2]Oc1ccccc1,813
dimethylphosphino,CP(C)CO[SiH2]Oc1ccccc1,CP(C)C[OH+][SiH2]Oc1ccccc1,823
trimethylsilyl,C[Si](C)(C)CO[SiH2]Oc1ccccc1,C[Si](C)(C)C[OH+][SiH2]Oc1ccccc1,833